Calculated geometry (gas phase, Å, at the energy minimum)

**CS(=O)(=O)/C=C/C=N/c1ccncc1, C9H10N2O2S**

Rotational constants (GHz): 2.407, 0.185, 0.179

24
C9H10N2O2S
C 0.90 0.29 -1.01
H 2.07 3.51 -2.14
O 4.46 1.03 -1.52
C -4.07 -1.65 1.63
N -3.61 -2.35 2.67
H -3.70 -0.58 -0.20
H 0.64 0.11 -2.04
C 3.08 3.19 -1.89
C -1.90 -1.33 0.70
O 2.63 1.00 -3.21
C -3.27 -1.13 0.62
H -1.93 -3.15 3.54
N -1.08 -0.81 -0.32
C -0.00 -0.22 0.02
C -1.40 -2.07 1.77
H 3.79 3.54 -2.63
H -0.34 -2.29 1.85
H 3.37 3.53 -0.90
C -2.29 -2.56 2.71
H 0.27 -0.06 1.06
H -5.15 -1.49 1.60
C 2.03 0.93 -0.69
H 2.35 1.12 0.33
S 3.15 1.43 -1.95

**C#C[C@H]1C[C@H]1CC=C, C8H10**

Rotational constants (GHz): 3.114, 1.429, 1.082

18
C8H10
C -2.75 0.01 -1.18
H -1.66 -0.25 1.19
H -3.13 0.16 -2.17
C 1.34 -0.88 1.47
C 0.23 -0.94 0.46
H -3.44 -0.36 -0.43
C -0.88 0.07 0.49
H -0.81 0.65 -1.63
H 1.75 -1.81 1.84
H 2.18 -1.26 -0.55
C 2.09 1.99 -0.62
H 1.32 -0.06 2.17
C 1.89 0.84 -0.33
H 2.29 3.00 -0.87
H -0.48 1.02 0.86
C -1.48 0.28 -0.87
C 1.62 -0.53 0.02
H -0.07 -1.93 0.13

**Cl[C@H]1C=C(c2ccncc2)C1, C9H8ClN**

Rotational constants (GHz): 3.456, 0.414, 0.385

19
C9H8ClN
N -1.35 -2.14 -2.31
C -0.65 0.09 -1.74
H 0.49 2.73 -0.24
H 0.05 0.04 2.63
C -0.25 -0.32 -0.47
H -1.10 -3.57 -0.86
Cl 2.69 2.47 2.22
H 0.39 2.50 2.62
H 1.72 -0.16 2.02
C 0.31 0.61 0.49
C 0.58 1.93 0.49
C -1.18 -0.85 -2.62
C 0.79 0.40 1.92
C 1.02 1.94 1.93
H -0.55 1.12 -2.05
H -1.49 -0.55 -3.61
H -0.11 -2.04 0.82
C -0.41 -1.67 -0.15
C -0.96 -2.53 -1.09

**CC[C@H]1CC(=O)N(N(C)C)C1, C8H16N2O**

Rotational constants (GHz): 2.067, 0.664, 0.573

27
C8H16N2O
H 0.62 3.18 -0.05
H -2.78 -2.73 -2.39
H 3.77 1.37 0.06
N 1.70 1.40 -0.05
H -0.34 0.52 -1.58
H 0.52 -0.95 -1.09
C 0.23 0.30 1.57
H -2.75 -2.26 0.05
C 2.93 0.80 0.46
H -1.52 -1.53 -2.67
H -2.12 0.14 -0.07
H 1.50 2.88 1.47
H -1.14 -2.71 -0.49
C -0.11 -0.12 -0.73
C -1.35 -0.64 -0.00
C -0.89 -0.73 1.45
H 3.00 -0.22 0.10
C 1.54 2.79 0.38
H -3.11 -1.02 -2.12
H 2.38 3.36 -0.01
O 0.74 0.73 2.59
H 2.97 0.80 1.55
C -2.35 -1.80 -2.02
H -1.67 -0.54 2.19
H -0.45 -1.71 1.67
N 0.58 0.64 0.29
C -1.91 -1.94 -0.57

**CO/C(C[C@H]1CO1)=N\CC=O, C7H11NO3**

Rotational constants (GHz): 1.661, 0.696, 0.584

22
C7H11NO3
C -0.21 -0.74 -1.19
C -2.63 -1.39 -0.63
H 2.02 0.15 2.10
H 1.64 0.75 -2.33
C 0.53 1.59 2.42
H 0.65 2.03 -1.58
O 1.53 0.71 -0.25
H -3.27 -1.96 0.03
N 0.23 -0.53 1.17
C 1.55 1.42 -1.48
O -2.18 -2.09 -1.80
H -0.87 -2.61 -0.22
C 0.94 0.14 2.24
C -1.23 -1.76 -0.78
H 0.51 -1.20 -1.87
O -0.20 2.20 1.68
C 0.52 -0.16 -0.01
H 0.74 -0.37 3.18
H 2.42 2.07 -1.44
H -2.92 -0.36 -0.80
H -0.70 0.05 -1.75
H 0.96 2.07 3.32